**Geometry and vibrations of CC[C@H]1C[C@]2(NC(C)=O)OCO[C@@H]2C[C@@H](/C=N\O)N1, C12H21N3O4 (calculated, isolated molecules, Å, at the energy minimum)**

Frequencies (harmonic, cm-1): 29, 47, 56, 63, 80, 89, 97, 118, 140, 155, 171, 198, 233, 235, 262, 285, 311, 320, 334, 360, 386, 422, 428, 452, 458, 468, 521, 552, 594, 608, 630, 661, 712, 722, 752, 764, 788, 821, 883, 894, 908, 919, 928, 942, 962, 997, 1007, 1043, 1054, 1060, 1062, 1080, 1095, 1115, 1121, 1134, 1145, 1165, 1193, 1194, 1200, 1226, 1236, 1265, 1280, 1289, 1292, 1318, 1328, 1333, 1351, 1370, 1371, 1378, 1392, 1402, 1406, 1415, 1421, 1424, 1433, 1467, 1477, 1481, 1488, 1493, 1501, 1513, 1528, 1545, 1549, 1707, 1739, 2951, 2984, 2991, 3031, 3036, 3039, 3040, 3054, 3056, 3076, 3103, 3111, 3112, 3115, 3134, 3143, 3160, 3174, 3535, 3633, 3845
Zero-point energy: 214.7 kcal/mol
Entropy at 298.15 K (vibrations below 60 cm^-1 counted as 60): 593.9 J/(mol K)
Rotational constants (GHz): 0.564, 0.251, 0.232

40
C12H21N3O4
H 5.2538 -0.5004 -0.4319
C -2.9359 0.5959 -2.6149
O 2.8794 1.2600 0.9677
H -1.2667 -0.9003 -0.9629
O 0.9472 -2.1031 -0.5153
H 1.7604 -3.1899 1.0404
H 0.1383 -3.7122 0.4504
H -1.8884 -0.6164 1.3111
N -3.6127 1.3034 2.1850
C 4.8637 0.4623 -0.1091
H -0.1512 0.2203 2.9741
H 1.7435 -0.7650 2.0039
H -1.0589 1.6632 -2.5820
C 0.8302 -0.7633 1.4050
H 5.4322 0.8237 0.7425
H 0.4443 1.3043 1.7209
C -1.4716 0.3992 1.3118
H 0.9712 -0.0560 -2.0333
C -1.4239 0.6436 -2.4354
C -0.0638 0.3555 1.8935
H -2.4898 1.1242 -0.2451
C -0.9400 0.1451 -1.0763
H 0.9094 1.2002 -0.7927
H 4.9790 1.1800 -0.9202
H -5.0870 0.5684 1.3159
H -3.4514 1.3156 -1.9796
O 0.1599 -2.0141 1.5732
N 2.7150 -0.6647 -0.2000
H -3.2070 0.8281 -3.6437
C 3.4063 0.4042 0.2750
H 3.1431 -1.2635 -0.8851
C -2.3387 1.2475 2.2024
C 1.2603 -0.7875 -0.0933
H -1.8859 1.9005 2.9387
C 0.5856 0.1885 -1.0403
H -0.9550 0.0218 -3.2001
H -3.3236 -0.3963 -2.3807
O -4.1426 0.4518 1.1941
C 0.7818 -2.8648 0.6649
N -1.5104 0.9903 -0.0286